Conformers (computed, isolated molecules, atoms numbered as in the SMILES, hydrogens last, ±0.1 kcal/mol)

CC[C@H](C=O)CF

| conformer | shape | energy above the lowest (kcal/mol) |
| --- | --- | --- |
| 1 | C1-C2-C3-C4 67°; C2-C3-C4-O5 -127°; C2-C3-C6-F7 -56° | 0.00 |
| 2 | C1-C2-C3-C4 -172°; C2-C3-C4-O5 10°; C2-C3-C6-F7 60° | 0.44 |
| 3 | C1-C2-C3-C4 69°; C2-C3-C4-O5 -105°; C2-C3-C6-F7 -165° | 0.97 |
| 4 | C1-C2-C3-C4 70°; C2-C3-C4-O5 14°; C2-C3-C6-F7 -167° | 1.05 |
| 5 | C1-C2-C3-C4 -174°; C2-C3-C4-O5 -2°; C2-C3-C6-F7 -79° | 1.67 |

N#C[C@](N)(O)Cc1ccc(N)cc1

| conformer | shape | energy above the lowest (kcal/mol) |
| --- | --- | --- |
| 1 | C2-C3-N4-H14 -178°; C2-C3-O5-H16 -72°; C2-C3-C6-C7 67°; C3-C6-C7-C8 91°; C9-C10-N11-H21 -157° | 0.00 |
| 2 | C2-C3-N4-H14 73°; C2-C3-O5-H16 164°; C2-C3-C6-C7 -66°; C3-C6-C7-C8 84°; C9-C10-N11-H21 -157° | 0.63 |
| 3 | C2-C3-N4-H14 -65°; C2-C3-O5-H16 -170°; C2-C3-C6-C7 178°; C3-C6-C7-C8 -88°; C9-C10-N11-H21 -26° | 1.02 |
| 4 | C2-C3-N4-H14 -57°; C2-C3-O5-H16 63°; C2-C3-C6-C7 -173°; C3-C6-C7-C8 98°; C9-C10-N11-H21 27° | 1.27 |
| 5 | C2-C3-N4-H14 53°; C2-C3-O5-H16 71°; C2-C3-C6-C7 -65°; C3-C6-C7-C8 -95°; C9-C10-N11-H21 -27° | 1.28 |

CS(=O)(=O)CC(=O)Nc1ccccc1

| conformer | shape | energy above the lowest (kcal/mol) |
| --- | --- | --- |
| 1 | C1-S2-C5-C6 55°; S2-C5-C6-O7 -130°; C5-C6-N8-C9 -178°; C6-N8-C9-C10 -8°; hydrogen bond N8-H···O4 2.03 Å | 0.00 |
| 2 | C1-S2-C5-C6 180°; S2-C5-C6-O7 -137°; C5-C6-N8-C9 -179°; C6-N8-C9-C10 -7°; hydrogen bond N8-H···O3 2.02 Å | 1.94 |

NC(=O)[C@H](Sc1cccc2nnccc12)c1cccc(NO)c1

| conformer | shape | energy above the lowest (kcal/mol) |
| --- | --- | --- |
| 1 | H24-N1-C2-O3 0°; N1-C2-C4-S5 -31°; C2-C4-S5-C6 -77°; C4-S5-C6-C7 88°; C2-C4-C16-C17 -142° | 0.00 |
| 2 | H24-N1-C2-O3 11°; N1-C2-C4-S5 -172°; C2-C4-S5-C6 177°; C4-S5-C6-C7 -86°; C2-C4-C16-C17 41° | 0.02 |
| 3 | H24-N1-C2-O3 10°; N1-C2-C4-S5 -169°; C2-C4-S5-C6 -79°; C4-S5-C6-C7 89°; C2-C4-C16-C17 39° | 0.57 |
| 4 | H24-N1-C2-O3 8°; N1-C2-C4-S5 175°; C2-C4-S5-C6 -177°; C4-S5-C6-C7 103°; C2-C4-C16-C17 -124° | 1.02 |
| 5 | H24-N1-C2-O3 175°; N1-C2-C4-S5 -135°; C2-C4-S5-C6 58°; C4-S5-C6-C7 -99°; C2-C4-C16-C17 -126° | 1.79 |

CS[C@H](NC=O)[C@H]1[C@@H](S(=O)(=O)c2ccncn2)CC[C@H]1S(C)(=O)=O

| conformer | shape | energy above the lowest (kcal/mol) |
| --- | --- | --- |
| 1 | C1-S2-C3-N4 74°; S2-C3-N4-C5 -82°; C3-N4-C5-O6 5°; S2-C3-C7-C8 177°; C7-C8-S9-O10 -170° | 0.00 |
| 2 | C1-S2-C3-N4 -70°; S2-C3-N4-C5 107°; C3-N4-C5-O6 -168°; S2-C3-C7-C8 172°; C7-C8-S9-O10 77° | 1.59 |
| 3 | C1-S2-C3-N4 -71°; S2-C3-N4-C5 -54°; C3-N4-C5-O6 -167°; S2-C3-C7-C8 172°; C7-C8-S9-O10 -172°; hydrogen bond N4-H···O11 2.26 Å | 1.73 |
| 4 | C1-S2-C3-N4 -58°; S2-C3-N4-C5 101°; C3-N4-C5-O6 -5°; S2-C3-C7-C8 49°; C7-C8-S9-O10 99°; hydrogen bond N4-H···O11 1.93 Å | 2.32 |
| 5 | C1-S2-C3-N4 -96°; S2-C3-N4-C5 88°; C3-N4-C5-O6 -1°; S2-C3-C7-C8 168°; C7-C8-S9-O10 -104° | 2.98 |

CS[C@H](NC=O)[C@H]1[C@@H](S(C)(=O)=O)CC[C@H]1S(=O)(=O)c1ccncn1

| conformer | shape | energy above the lowest (kcal/mol) |
| --- | --- | --- |
| 1 | C1-S2-C3-N4 -80°; S2-C3-N4-C5 152°; C3-N4-C5-O6 -5°; S2-C3-C7-C8 -69°; C7-C8-S9-C10 -56°; hydrogen bond N4-H···N24 2.03 Å | 0.00 |
| 2 | C1-S2-C3-N4 -86°; S2-C3-N4-C5 154°; C3-N4-C5-O6 -2°; S2-C3-C7-C8 -68°; C7-C8-S9-C10 -55°; hydrogen bond N4-H···O17 2.19 Å | 0.00 |
| 3 | C1-S2-C3-N4 -75°; S2-C3-N4-C5 127°; C3-N4-C5-O6 4°; S2-C3-C7-C8 152°; C7-C8-S9-C10 -138° | 2.56 |
| 4 | C1-S2-C3-N4 -66°; S2-C3-N4-C5 109°; C3-N4-C5-O6 -173°; S2-C3-C7-C8 91°; C7-C8-S9-C10 -170°; hydrogen bond N4-H···O11 2.02 Å | 3.82 |
| 5 | C1-S2-C3-N4 -64°; S2-C3-N4-C5 99°; C3-N4-C5-O6 10°; S2-C3-C7-C8 93°; C7-C8-S9-C10 -171°; hydrogen bond N4-H···O11 1.95 Å | 5.70 |